## Conformers (calculated, isolated molecules, atoms numbered as in the SMILES, hydrogens last, ±0.1 kcal/mol)

### CNC(=O)CF

{"conformer": "1", "shape": "C1-N2-C3-O4 -1°; N2-C3-C5-F6 -1°", "energy_above_the_lowest_kcal_per_mol": 0.00}
{"conformer": "2", "shape": "C1-N2-C3-O4 174°; N2-C3-C5-F6 -41°", "energy_above_the_lowest_kcal_per_mol": 6.23}
{"conformer": "3", "shape": "C1-N2-C3-O4 -172°; N2-C3-C5-F6 -179°", "energy_above_the_lowest_kcal_per_mol": 7.81}

### CC(=O)Oc1cc(CCO)[nH]n1

{"conformer": "1", "shape": "C1-C2-O4-C5 -180°; C2-O4-C5-C6 -7°; C6-C7-C8-C9 131°; C7-C8-C9-O10 66°; C8-C9-O10-H21 -177°; hydrogen bond N11-H···O10 2.23 Å", "energy_above_the_lowest_kcal_per_mol": 0.00}
{"conformer": "2", "shape": "C1-C2-O4-C5 180°; C2-O4-C5-C6 -12°; C6-C7-C8-C9 142°; C7-C8-C9-O10 64°; C8-C9-O10-H21 74°; hydrogen bond N11-H···O10 2.18 Å", "energy_above_the_lowest_kcal_per_mol": 0.49}
{"conformer": "3", "shape": "C1-C2-O4-C5 -180°; C2-O4-C5-C6 8°; C6-C7-C8-C9 -93°; C7-C8-C9-O10 -60°; C8-C9-O10-H21 75°", "energy_above_the_lowest_kcal_per_mol": 1.13}
{"conformer": "4", "shape": "C1-C2-O4-C5 -179°; C2-O4-C5-C6 -9°; C6-C7-C8-C9 -83°; C7-C8-C9-O10 63°; C8-C9-O10-H21 -58°", "energy_above_the_lowest_kcal_per_mol": 1.59}

### C=C[C@H](CF)OC/C=C/C(F)(F)F

{"conformer": "1", "shape": "C1-C2-C3-C4 -118°; C2-C3-C4-F5 173°; C2-C3-O6-C7 -78°; C3-O6-C7-C8 -84°; O6-C7-C8-C9 -6°", "energy_above_the_lowest_kcal_per_mol": 0.00}
{"conformer": "2", "shape": "C1-C2-C3-C4 -120°; C2-C3-C4-F5 -54°; C2-C3-O6-C7 -70°; C3-O6-C7-C8 178°; O6-C7-C8-C9 -5°", "energy_above_the_lowest_kcal_per_mol": 0.81}
{"conformer": "3", "shape": "C1-C2-C3-C4 -121°; C2-C3-C4-F5 62°; C2-C3-O6-C7 -73°; C3-O6-C7-C8 -83°; O6-C7-C8-C9 -7°", "energy_above_the_lowest_kcal_per_mol": 1.25}
{"conformer": "4", "shape": "C1-C2-C3-C4 -105°; C2-C3-C4-F5 175°; C2-C3-O6-C7 -158°; C3-O6-C7-C8 167°; O6-C7-C8-C9 -2°", "energy_above_the_lowest_kcal_per_mol": 1.44}
{"conformer": "5", "shape": "C1-C2-C3-C4 121°; C2-C3-C4-F5 171°; C2-C3-O6-C7 -146°; C3-O6-C7-C8 72°; O6-C7-C8-C9 -124°", "energy_above_the_lowest_kcal_per_mol": 1.57}